Calculated conformers (isolated molecules, atoms numbered as in the SMILES, hydrogens last, ±0.4 kJ/mol):

NC(=O)c1cccc(OCF)c1

conformer,shape,energy above the lowest (kJ/mol)
1,H13-N1-C2-O3 9°; N1-C2-C4-C5 -21°; C7-C8-O9-C10 -168°; C8-O9-C10-F11 -77°,0.00
2,H13-N1-C2-O3 -159°; N1-C2-C4-C5 -158°; C7-C8-O9-C10 -164°; C8-O9-C10-F11 -77°,0.48
3,H13-N1-C2-O3 10°; N1-C2-C4-C5 161°; C7-C8-O9-C10 15°; C8-O9-C10-F11 -77°,1.30
4,H13-N1-C2-O3 -160°; N1-C2-C4-C5 22°; C7-C8-O9-C10 18°; C8-O9-C10-F11 -78°,1.53
5,H13-N1-C2-O3 161°; N1-C2-C4-C5 -19°; C7-C8-O9-C10 -178°; C8-O9-C10-F11 178°,11.95

NC(=O)c1cccc(OCS)c1

conformer,shape,energy above the lowest (kJ/mol)
1,H13-N1-C2-O3 -161°; N1-C2-C4-C5 19°; C7-C8-O9-C10 171°; C8-O9-C10-S11 -75°; O9-C10-S11-H20 82°,0.00
2,H13-N1-C2-O3 10°; N1-C2-C4-C5 -19°; C7-C8-O9-C10 -180°; C8-O9-C10-S11 -74°; O9-C10-S11-H20 -73°,1.08
3,H13-N1-C2-O3 -10°; N1-C2-C4-C5 -156°; C7-C8-O9-C10 -177°; C8-O9-C10-S11 -74°; O9-C10-S11-H20 -71°,2.61
4,H13-N1-C2-O3 9°; N1-C2-C4-C5 -19°; C7-C8-O9-C10 0°; C8-O9-C10-S11 -75°; O9-C10-S11-H20 -73°,4.44
5,H13-N1-C2-O3 -161°; N1-C2-C4-C5 17°; C7-C8-O9-C10 177°; C8-O9-C10-S11 180°; O9-C10-S11-H20 73°,5.59

NCCOc1cccc(Br)c1

conformer,shape,energy above the lowest (kJ/mol)
1,H12-N1-C2-C3 -179°; N1-C2-C3-O4 -66°; C2-C3-O4-C5 179°; C3-O4-C5-C6 179°,0.00
2,H12-N1-C2-C3 62°; N1-C2-C3-O4 62°; C2-C3-O4-C5 -178°; C3-O4-C5-C6 179°,0.76
3,H12-N1-C2-C3 -168°; N1-C2-C3-O4 -179°; C2-C3-O4-C5 179°; C3-O4-C5-C6 -180°,5.12
4,H12-N1-C2-C3 -168°; N1-C2-C3-O4 -178°; C2-C3-O4-C5 178°; C3-O4-C5-C6 1°,5.65
5,H12-N1-C2-C3 60°; N1-C2-C3-O4 -179°; C2-C3-O4-C5 180°; C3-O4-C5-C6 -1°,6.14

NCCOc1cccc(C(=O)O)c1

conformer,shape,energy above the lowest (kJ/mol)
1,H14-N1-C2-C3 -56°; N1-C2-C3-O4 62°; C2-C3-O4-C5 -178°; C3-O4-C5-C6 179°; C8-C9-C10-O11 -179°,0.00
2,H14-N1-C2-C3 62°; N1-C2-C3-O4 -65°; C2-C3-O4-C5 179°; C3-O4-C5-C6 179°; C8-C9-C10-O11 1°,0.74
3,H14-N1-C2-C3 -56°; N1-C2-C3-O4 62°; C2-C3-O4-C5 -178°; C3-O4-C5-C6 179°; C8-C9-C10-O11 0°,1.53
4,H14-N1-C2-C3 -179°; N1-C2-C3-O4 -66°; C2-C3-O4-C5 179°; C3-O4-C5-C6 -2°; C8-C9-C10-O11 0°,1.95
5,H14-N1-C2-C3 62°; N1-C2-C3-O4 62°; C2-C3-O4-C5 -178°; C3-O4-C5-C6 -2°; C8-C9-C10-O11 -1°,2.97

NCCOc1cccc(C(F)(F)F)c1

conformer,shape,energy above the lowest (kJ/mol)
1,H15-N1-C2-C3 179°; N1-C2-C3-O4 65°; C2-C3-O4-C5 -178°; C3-O4-C5-C6 178°; C8-C9-C10-F11 -106°,0.00
2,H15-N1-C2-C3 63°; N1-C2-C3-O4 -65°; C2-C3-O4-C5 177°; C3-O4-C5-C6 3°; C8-C9-C10-F11 -169°,0.92
3,H15-N1-C2-C3 -56°; N1-C2-C3-O4 62°; C2-C3-O4-C5 -178°; C3-O4-C5-C6 179°; C8-C9-C10-F11 -148°,1.04
4,H15-N1-C2-C3 64°; N1-C2-C3-O4 -66°; C2-C3-O4-C5 178°; C3-O4-C5-C6 1°; C8-C9-C10-F11 -20°,1.18
5,H15-N1-C2-C3 -56°; N1-C2-C3-O4 62°; C2-C3-O4-C5 -178°; C3-O4-C5-C6 -2°; C8-C9-C10-F11 28°,2.32

NCCOc1cccc(C(N)=O)c1

conformer,shape,energy above the lowest (kJ/mol)
1,H14-N1-C2-C3 -63°; N1-C2-C3-O4 65°; C2-C3-O4-C5 -179°; C3-O4-C5-C6 -179°; C8-C9-C10-N11 -19°,0.00
2,H14-N1-C2-C3 179°; N1-C2-C3-O4 -65°; C2-C3-O4-C5 -179°; C3-O4-C5-C6 -2°; C8-C9-C10-N11 -160°,3.21
3,H14-N1-C2-C3 -179°; N1-C2-C3-O4 -66°; C2-C3-O4-C5 178°; C3-O4-C5-C6 179°; C8-C9-C10-N11 157°,3.43
4,H14-N1-C2-C3 -62°; N1-C2-C3-O4 -62°; C2-C3-O4-C5 177°; C3-O4-C5-C6 2°; C8-C9-C10-N11 161°,3.92
5,H14-N1-C2-C3 -59°; N1-C2-C3-O4 179°; C2-C3-O4-C5 -179°; C3-O4-C5-C6 178°; C8-C9-C10-N11 19°,4.73